## Conformers of CCC=C=COC (computed, gas phase, atoms numbered as in the SMILES, hydrogens last, machine-learned potential, ±0.1 kcal/mol)

conformer: shape | energy above the lowest (kcal/mol)
- 1: C1-C2-C3-C4 -1°; C4-C5-O6-C7 0° | 0.00
- 2: C1-C2-C3-C4 -116°; C4-C5-O6-C7 -1° | 0.42
- 3: C1-C2-C3-C4 -119°; C4-C5-O6-C7 1° | 0.47